# Electron affinities of radicals, calculated (gas phase, 298.15 K, ±0.6 kcal/mol)

| radical | anion | electron affinity (kcal/mol) |
| --- | --- | --- |
| CN(C)c1ccnc([NH])c1 | CN(C)c1ccnc([NH-])c1 | 44.2 |
| [CH2]S(=O)(=O)c1cc(N(C)C)ccn1 | [CH2-]S(=O)(=O)c1cc(N(C)C)ccn1 | 51.0 |
| COC(=O)c1cc(C([O])=O)ccn1 | COC(=O)c1cc(C(=O)[O-])ccn1 | 93.6 |